## Reaction thermochemistry, calculated (isolated molecules, 298.15 K, ±1.7 to 5 kJ/mol)

reaction	type	heat of reaction (kJ/mol)
Clc1ccc(C2C=N2)cc1 + nitric acid, O[N+](=O)[O-] ⇌ O=[N+]([O-])c1cc(Cl)ccc1C1C=N1 + water, O	nitration of the aromatic ring with nitric acid	-109
Clc1ccc(C2C=N2)cc1 + hydrogen, [H][H] ⇌ Clc1ccc(C2CN2)cc1	hydrogenation of the C=N bond	-144
O=C(Nc1nccnn1)C12CCC(OC(F)(F)F)C1CNC2 + chlorine, ClCl ⇌ O=C(Nc1nccnn1)C12CNCC1C(OC(F)(F)F)CC2Cl + hydrogen chloride, Cl	chlorination of a saturated carbon	-108
O=C(Nc1nccnn1)C12CCC(OC(F)(F)F)C1CNC2 + water, O ⇌ Nc1nccnn1 + O=C(O)C12CCC(OC(F)(F)F)C1CNC2	hydrolysis of the C(=O)-N bond	-13
C1=NCCO1 + chlorine, ClCl ⇌ ClC1COC=N1 + hydrogen chloride, Cl	chlorination of a saturated carbon	-127
C1=NCCO1 + hydrogen, [H][H] ⇌ C1COCN1	hydrogenation of the C=N bond	-48